# Calculated reaction enthalpies from bond strengths (gas phase, 298.15 K, bond dissociation enthalpies in kJ/mol, machine-learned potential, ±3 kJ/mol)

CC(=O)Nc1ccc2ccc(C)cc2n1 + hydrogen fluoride, F → fluoromethane, CF + CC(=O)Nc1ccc2ccccc2n1; broken C-C in CC(=O)Nc1ccc2ccc(C)cc2n1 433.9, F-H in hydrogen fluoride, F 570.3; formed C-F in fluoromethane, CF 461.5, C-H in CC(=O)Nc1ccc2ccccc2n1 471.4; ΔH 1004.2 - 932.9 = 71.3 kJ/mol